Bond lengths and angles (computed, gas phase, atoms numbered as in the SMILES, hydrogens last)

CO/C(CN(C)C)=N\CC1CCC1:

bond: length (Å)
- C1-O2: 1.426
- O2-C3: 1.358
- C3-C4: 1.505
- C4-N5: 1.459
- N5-C6: 1.455
- N5-C7: 1.452
- C3=N8: 1.267
- N8-C9: 1.457
- C9-C10: 1.513
- C10-C11: 1.545
- C11-C12: 1.545
- C12-C13: 1.545
- C13-C10: 1.545

angle: value (degrees)
- C1-O2-C3: 119.1
- O2-C3-C4: 119.3
- O2-C3-N8: 120.8
- C4-C3-N8: 119.8
- C3-C4-N5: 111.7
- C4-N5-C6: 110.8
- C4-N5-C7: 109.7
- C6-N5-C7: 110.1
- C3-N8-C9: 117.6
- N8-C9-C10: 110.6
- C9-C10-C11: 118.8
- C9-C10-C13: 119.2
- C11-C10-C13: 88.1
- C10-C11-C12: 88.3

NC[C@H]1CC[C@H](NC(=O)[C@@]2(O)Cc3nnsc32)CC1:

bond: length (Å)
- N1-C2: 1.462
- C2-C3: 1.521
- C3-C4: 1.527
- C4-C5: 1.525
- C5-C6: 1.520
- C6-N7: 1.456
- N7-C8: 1.340
- C8=O9: 1.224
- C8-C10: 1.534
- C10-O11: 1.378
- C10-C12: 1.595
- C12-C13: 1.511
- C13:N14: 1.358
- N14:N15: 1.286
- N15:S16: 1.730
- S16:C17: 1.679
- C6-C18: 1.524
- C18-C19: 1.524
- C19-C3: 1.526
- C17-C10: 1.533
- C17:C13: 1.361

angle: value (degrees)
- N1-C2-C3: 111.5
- C2-C3-C4: 111.7
- C2-C3-C19: 110.6
- C4-C3-C19: 110.0
- C3-C4-C5: 112.0
- C4-C5-C6: 110.9
- C5-C6-N7: 109.5
- C5-C6-C18: 111.0
- N7-C6-C18: 111.4
- C6-N7-C8: 122.4
- N7-C8-O9: 124.4
- N7-C8-C10: 117.3
- O9-C8-C10: 118.3
- C8-C10-O11: 108.9

CO[C@@H]1C[C@@H](OC#N)C[C@@]2(C)[C@@H]1[C@@](N)(C(F)(F)F)C[C@H]2C(=O)O:

bond: length (Å)
- C1-O2: 1.412
- O2-C3: 1.417
- C3-C4: 1.525
- C4-C5: 1.525
- C5-O6: 1.482
- O6-C7: 1.288
- C7#N8: 1.161
- C5-C9: 1.518
- C9-C10: 1.537
- C10-C11: 1.529
- C10-C12: 1.569
- C12-C13: 1.544
- C13-N14: 1.462
- C13-C15: 1.528
- C15-F16: 1.342
- C15-F17: 1.332
- C15-F18: 1.347
- C13-C19: 1.523
- C19-C20: 1.524
- C20-C21: 1.503
- C21=O22: 1.204
- C21-O23: 1.350
- C12-C3: 1.528
- C20-C10: 1.572

angle: value (degrees)
- C1-O2-C3: 113.2
- O2-C3-C4: 110.9
- O2-C3-C12: 110.6
- C4-C3-C12: 108.2
- C3-C4-C5: 111.1
- C4-C5-O6: 104.8
- C4-C5-C9: 114.5
- O6-C5-C9: 111.7
- C5-O6-C7: 113.9
- O6-C7-N8: 179.0
- C5-C9-C10: 115.5
- C9-C10-C11: 109.7
- C9-C10-C12: 111.3
- C9-C10-C20: 111.1

CO[C@@H]1C[C@@H](OC#N)C[C@]2(C)[C@@H](C(=O)O)C[C@](N)(C(F)(F)F)[C@H]12:

bond: length (Å)
- C1-O2: 1.412
- O2-C3: 1.421
- C3-C4: 1.530
- C4-C5: 1.522
- C5-O6: 1.483
- O6-C7: 1.288
- C7#N8: 1.161
- C5-C9: 1.513
- C9-C10: 1.542
- C10-C11: 1.535
- C10-C12: 1.560
- C12-C13: 1.505
- C13=O14: 1.202
- C13-O15: 1.352
- C12-C16: 1.534
- C16-C17: 1.539
- C17-N18: 1.460
- C17-C19: 1.530
- C19-F20: 1.341
- C19-F21: 1.345
- C19-F22: 1.336
- C17-C23: 1.549
- C23-C3: 1.527
- C23-C10: 1.558

angle: value (degrees)
- C1-O2-C3: 113.2
- O2-C3-C4: 111.0
- O2-C3-C23: 109.1
- C4-C3-C23: 109.4
- C3-C4-C5: 113.3
- C4-C5-O6: 105.4
- C4-C5-C9: 113.5
- O6-C5-C9: 110.7
- C5-O6-C7: 113.6
- O6-C7-N8: 179.1
- C5-C9-C10: 113.7
- C9-C10-C11: 109.4
- C9-C10-C12: 111.6
- C9-C10-C23: 111.5

CO[C@@H]1C[C@H](OC#N)C[C@@]2(C)[C@@H](C(=O)O)C[C@@](N)(C(F)(F)F)[C@@H]12:

bond: length (Å)
- C1-O2: 1.412
- O2-C3: 1.411
- C3-C4: 1.526
- C4-C5: 1.515
- C5-O6: 1.476
- O6-C7: 1.288
- C7#N8: 1.161
- C5-C9: 1.517
- C9-C10: 1.535
- C10-C11: 1.526
- C10-C12: 1.560
- C12-C13: 1.503
- C13=O14: 1.204
- C13-O15: 1.349
- C12-C16: 1.516
- C16-C17: 1.527
- C17-N18: 1.460
- C17-C19: 1.530
- C19-F20: 1.347
- C19-F21: 1.332
- C19-F22: 1.340
- C17-C23: 1.554
- C23-C3: 1.528
- C23-C10: 1.574

angle: value (degrees)
- C1-O2-C3: 113.7
- O2-C3-C4: 110.4
- O2-C3-C23: 106.9
- C4-C3-C23: 109.0
- C3-C4-C5: 110.5
- C4-C5-O6: 105.5
- C4-C5-C9: 112.5
- O6-C5-C9: 111.7
- C5-O6-C7: 113.9
- O6-C7-N8: 179.0
- C5-C9-C10: 114.8
- C9-C10-C11: 111.1
- C9-C10-C12: 109.0
- C9-C10-C23: 110.5

CC(=O)NC/C(S)=N/O:

bond: length (Å)
- C1-C2: 1.506
- C2=O3: 1.222
- C2-N4: 1.358
- N4-C5: 1.448
- C5-C6: 1.503
- C6-S7: 1.752
- C6=N8: 1.279
- N8-O9: 1.400

angle: value (degrees)
- C1-C2-O3: 122.1
- C1-C2-N4: 115.7
- O3-C2-N4: 122.1
- C2-N4-C5: 122.1
- N4-C5-C6: 113.0
- C5-C6-S7: 120.4
- C5-C6-N8: 116.5
- S7-C6-N8: 123.1
- C6-N8-O9: 110.7